# Computed isomers (isolated molecules, 298.15 K, ±0.9 kJ/mol)

## C9H8BrF

{"isomer": "Fc1ccc(/C=C/CBr)cc1", "enthalpy_above_the_lowest_of_these_kj_per_mol": 0.0}
{"isomer": "Fc1ccc(/C=C\\CBr)cc1", "enthalpy_above_the_lowest_of_these_kj_per_mol": 4.8}

## C15H19NO2

{"isomer": "C[C@H]1C[C@H]([C@H](O)c2cc3ccccc3[nH]2)CCO1", "enthalpy_above_the_lowest_of_these_kj_per_mol": 8.0}
{"isomer": "C[C@H]1C[C@@H]([C@H](O)c2cc3ccccc3[nH]2)CCO1", "enthalpy_above_the_lowest_of_these_kj_per_mol": 0.4}
{"isomer": "C[C@H]1C[C@@H]([C@@H](O)c2cc3ccccc3[nH]2)CCO1", "enthalpy_above_the_lowest_of_these_kj_per_mol": 0.0}

## C6H9NO2S

{"isomer": "C=C(C)/C=N\\OC(=O)CS", "enthalpy_above_the_lowest_of_these_kj_per_mol": 15.7}
{"isomer": "C=C(C)/C=N/OC(=O)CS", "enthalpy_above_the_lowest_of_these_kj_per_mol": 0.0}

## C9H10O3

{"isomer": "C#C[C@H]1C[C@H](C(=O)O)CCC1=O", "enthalpy_above_the_lowest_of_these_kj_per_mol": 0.0}
{"isomer": "C#C[C@H]1C[C@@H](C(=O)O)CCC1=O", "enthalpy_above_the_lowest_of_these_kj_per_mol": 3.4}